## Computed reaction enthalpies from bond strengths (isolated molecules, 298.15 K, bond dissociation enthalpies in kJ/mol, machine-learned potential, ±2 kJ/mol)

NCc1cnc(C(F)(F)F)cn1 + ClCl -> NCc1cnc(C(F)(F)F)c(Cl)n1 + Cl; broken C-H in NCc1cnc(C(F)(F)F)cn1 453, Cl-Cl in ClCl 242; formed C-Cl in NCc1cnc(C(F)(F)F)c(Cl)n1 375, H-Cl in Cl 431; ΔH 695 - 806 = -111 kJ/mol